Geometry of C#Cc1scc(CO)c1C(=O)[C@@]1(NC)CC[C@H]2CCCC[C@H]2C1, C19H25NO2S, computed (isolated molecules, Å, at the energy minimum)

Rotational constants (GHz): 0.372, 0.192, 0.148

48
C#Cc1scc(CO)c1C(=O)[C@@]1(NC)CC[C@H]2CCCC[C@H]2C1 C19H25NO2S
H 2.3448 -2.7653 -0.8133
H 0.8031 1.8167 -2.7350
H -0.0103 -2.0233 -1.0530
H -4.4771 2.4422 2.5407
H -3.3271 0.7410 4.1279
H 1.0032 -2.4742 2.5702
H 0.2203 -2.8125 0.4823
H 3.5550 0.6268 -3.2958
C 2.4620 0.5692 -3.3021
C -1.5526 -0.7963 0.7741
H 1.8604 2.7780 -0.7051
H -3.4063 -1.6119 2.5978
H 3.5318 -0.5710 -1.0584
H -1.8902 -0.0903 3.5347
C -2.2596 0.8416 -2.8259
C 0.3577 -1.6534 2.8781
H 0.9381 -0.7869 -2.6375
H -0.1197 0.5755 -1.1442
C -2.8070 1.1742 -0.2814
C 0.3927 0.5693 -0.1838
C 1.9070 0.6419 -0.3917
C -2.9447 0.1168 3.3229
C -2.4291 0.4215 0.8098
H 0.6912 -1.3210 3.8592
C -3.8821 1.9246 1.8061
C -0.0350 -0.6745 0.5905
H 2.4994 -1.8515 0.6811
C -2.4896 0.9900 -1.6491
H 2.4580 -1.5750 -3.0089
S -3.9128 2.4161 0.1735
O -2.0502 -1.8675 1.0827
C 2.4372 -0.6237 -1.0787
H 3.3849 2.0142 -1.1216
N 0.5053 -0.5400 1.9532
C 2.0235 -0.6835 -2.5503
H 2.2423 2.7155 -3.1700
O -3.7016 -1.0783 3.3462
C 2.0093 -1.8641 -0.2951
H 2.1542 0.5115 -4.3475
H -0.6623 -2.0418 2.9673
C 2.2986 1.8951 -1.1772
C -3.0738 0.8416 2.0143
C 0.5001 -1.9311 -0.0916
H -2.0508 0.7031 -3.8580
H 0.1796 0.3263 2.3632
C 1.8934 1.8235 -2.6471
H 0.0605 1.4655 0.3498
H 2.3686 0.6956 0.5967